## Computed bond lengths and angles (isolated molecules, atoms numbered as in the SMILES, hydrogens last)

### CC(=O)CCSCC1CCC1

bond,length (Å)
C1-C2,1.507
C2=O3,1.211
C2-C4,1.514
C4-C5,1.516
C5-S6,1.807
S6-C7,1.808
C7-C8,1.511
C8-C9,1.548
C9-C10,1.544
C10-C11,1.545
C11-C8,1.543

angle,value (degrees)
C1-C2-O3,122.0
C1-C2-C4,116.1
O3-C2-C4,121.8
C2-C4-C5,112.7
C4-C5-S6,108.7
C5-S6-C7,100.0
S6-C7-C8,114.2
C7-C8-C9,118.0
C7-C8-C11,118.6
C9-C8-C11,88.2
C8-C9-C10,88.1
C9-C10-C11,88.3
C10-C11-C8,88.2

### Nc1cnccc1C(F)(F)F

bond,length (Å)
N1-C2,1.383
C2:C3,1.403
C3:N4,1.325
N4:C5,1.337
C5:C6,1.385
C6:C7,1.389
C7-C8,1.498
C8-F9,1.331
C8-F10,1.348
C8-F11,1.338
C7:C2,1.398

angle,value (degrees)
N1-C2-C3,120.0
N1-C2-C7,123.4
C3-C2-C7,116.5
C2-C3-N4,124.7
C3-N4-C5,117.8
N4-C5-C6,122.6
C5-C6-C7,119.3
C6-C7-C8,120.4
C6-C7-C2,119.1
C8-C7-C2,120.5
C7-C8-F9,112.4
C7-C8-F10,111.5
C7-C8-F11,111.9
F9-C8-F10,107.0

### Nc1ccccc1C(F)(F)F

bond,length (Å)
N1-C2,1.386
C2:C3,1.399
C3:C4,1.385
C4:C5,1.391
C5:C6,1.386
C6:C7,1.392
C7-C8,1.496
C8-F9,1.351
C8-F10,1.333
C8-F11,1.341
C7:C2,1.404

angle,value (degrees)
N1-C2-C3,119.6
N1-C2-C7,122.3
C3-C2-C7,118.0
C2-C3-C4,121.1
C3-C4-C5,120.6
C4-C5-C6,119.0
C5-C6-C7,120.8
C6-C7-C8,119.5
C6-C7-C2,120.5
C8-C7-C2,119.9
C7-C8-F9,111.9
C7-C8-F10,112.7
C7-C8-F11,112.2
F9-C8-F10,106.6

### COCC[C@@H](C)OC(=O)CC#N

bond,length (Å)
C1-O2,1.414
O2-C3,1.415
C3-C4,1.516
C4-C5,1.520
C5-C6,1.510
C5-O7,1.448
O7-C8,1.336
C8=O9,1.200
C8-C10,1.515
C10-C11,1.458
C11#N12,1.155

angle,value (degrees)
C1-O2-C3,111.0
O2-C3-C4,109.5
C3-C4-C5,115.2
C4-C5-C6,112.5
C4-C5-O7,109.1
C6-C5-O7,106.2
C5-O7-C8,116.5
O7-C8-O9,126.1
O7-C8-C10,108.7
O9-C8-C10,125.1
C8-C10-C11,112.3
C10-C11-N12,178.1

### C/C=C/C=C/C=C/N

bond,length (Å)
C1-C2,1.494
C2=C3,1.341
C3-C4,1.447
C4=C5,1.348
C5-C6,1.443
C6=C7,1.345
C7-N8,1.389

angle,value (degrees)
C1-C2-C3,124.5
C2-C3-C4,124.2
C3-C4-C5,123.7
C4-C5-C6,124.6
C5-C6-C7,122.7
C6-C7-N8,125.6